## Computed proton affinities (gas phase, 298.15 K, ±2 kJ/mol)

### COc1cc(OC)[nH]n1

ion formed            atom  proton affinity (kJ/mol)
COc1cc(OC)[nH+][nH]1  N     936
COc1cc([OH+]C)n[nH]1  O     786
COc1cc([OH+]C)[nH]n1  O     731

### COc1cc(S(C)(=O)=O)[nH]n1

ion formed                    atom  proton affinity (kJ/mol)
COc1cc(S(C)(=O)=O)[nH][nH+]1  N     878
COc1cc(S(C)(=O)=[OH+])[nH]n1  O     798
C[OH+]c1cc(S(C)(=O)=O)[nH]n1  O     747

### COc1cc(S(C)=O)n[nH]1

ion formed                atom  proton affinity (kJ/mol)
COc1cc(S(C)=[OH+])n[nH]1  O     917
COc1cc(S(C)=O)[nH+][nH]1  N     913
C[OH+]c1cc(S(C)=O)n[nH]1  O     709

### COc1cc(S)[nH]n1

ion formed            atom  proton affinity (kJ/mol)
COc1cc(S)[nH][nH+]1   N     907
C[OH+]c1cc(S)[nH]n1   O     769
COc1cc([SH2+])[nH]n1  S     745

### COc1cc(SC)[nH]n1

ion formed            atom  proton affinity (kJ/mol)
COc1cc(SC)[nH][nH+]1  N     929
COc1cc([SH+]C)[nH]n1  S     805
C[OH+]c1cc(SC)[nH]n1  O     782

### COc1cc([N+](=O)[O-])n[nH]1

ion formed                      atom  proton affinity (kJ/mol)
COc1cc([N+](=O)[O-])[nH+][nH]1  N     856
C[OH+]c1cc([N+](=O)[O-])n[nH]1  O     673

### COc1cc[nH]n1

ion formed        atom  proton affinity (kJ/mol)
COc1cc[nH][nH+]1  N     910
C[OH+]c1cc[nH]n1  O     776

### COc1ccc(-c2cc(N)n[nH]2)cc1

ion formed                       atom  proton affinity (kJ/mol)
COc1ccc(-c2cc(N)[nH+][nH]2)cc1   N     961
COc1ccc(-c2cc([NH3+])n[nH]2)cc1  N     903
C[OH+]c1ccc(-c2cc(N)n[nH]2)cc1   O     779

### COc1ccc(-c2cc(OC(F)(F)F)[nH]n2)cc1

ion formed                              atom  proton affinity (kJ/mol)
COc1ccc(-c2cc(OC(F)(F)F)[nH][nH+]2)cc1  N     918
C[OH+]c1ccc(-c2cc(OC(F)(F)F)[nH]n2)cc1  O     792
COc1ccc(-c2cc([OH+]C(F)(F)F)[nH]n2)cc1  O     651

### COc1ccc(-c2cc(S(C)(=O)=O)[nH]n2)cc1

ion formed                               atom  proton affinity (kJ/mol)
COc1ccc(-c2cc(S(C)(=O)=O)[nH][nH+]2)cc1  N     900
COc1ccc(-c2cc(S(C)(=O)=[OH+])[nH]n2)cc1  O     806
C[OH+]c1ccc(-c2cc(S(C)(=O)=O)[nH]n2)cc1  O     785

### COc1ccc(-c2cc[nH]n2)cc1

ion formed                   atom  proton affinity (kJ/mol)
COc1ccc(-c2cc[nH][nH+]2)cc1  N     931
C[OH+]c1ccc(-c2cc[nH]n2)cc1  O     803

### CP(C)c1cc(C2CO2)n[nH]1

ion formed                  atom  proton affinity (kJ/mol)
CP(C)c1cc(C2CO2)[nH+][nH]1  N     925
C[PH+](C)c1cc(C2CO2)n[nH]1  P     919
CP(C)c1cc(C2C[OH+]2)n[nH]1  O     851